Computed geometry (gas phase, Å, at the energy minimum)

OC/C=C/c1cccc(Oc2ccccc2)c1, C15H14O2

31
OC/C=C/c1cccc(Oc2ccccc2)c1 C15H14O2
C 1.646 1.288 1.522
C -2.447 -0.831 -0.792
C -1.739 -2.586 0.788
C 3.749 1.903 -0.198
H -3.349 -1.423 -0.919
H -4.334 0.189 -2.250
H -2.677 0.384 -3.925
C 3.405 0.574 0.025
H 0.150 -0.027 -0.400
C -2.392 0.365 -1.390
H -3.865 1.843 -1.850
H 3.308 3.957 0.248
C 0.475 -2.642 1.739
C 3.043 2.925 0.426
C -0.132 -0.899 0.173
H -2.732 -3.008 0.703
H -1.522 1.004 -1.288
O -3.061 1.186 -3.564
H 1.446 3.402 1.780
C -0.796 -3.182 1.618
H -1.054 -4.071 2.176
H 4.567 2.137 -0.864
O 2.090 -1.053 1.128
C 0.796 -1.498 1.011
H 3.938 -0.237 -0.452
C -3.498 0.895 -2.242
H 0.835 1.035 2.191
C 2.354 0.278 0.881
C 1.993 2.612 1.285
C -1.420 -1.436 0.064
H 1.225 -3.085 2.376

Rotational constants (GHz): 0.527, 0.308, 0.211

OC/C=C\c1cccc(Oc2ccccc2)c1, C15H14O2

31
OC/C=C\c1cccc(Oc2ccccc2)c1 C15H14O2
H -2.124 -4.245 1.253
H 1.082 -0.507 1.707
C 2.566 0.849 -2.524
C 0.372 -1.317 1.616
H -0.503 -3.750 -0.572
O -1.828 1.729 1.670
H -1.942 0.893 1.212
C 1.335 -0.657 -1.125
C 1.541 1.786 -2.431
H -2.063 3.603 -0.440
C 0.299 0.264 -1.038
C -1.447 -2.635 2.500
H -0.602 0.016 -0.498
C -1.247 2.890 -0.393
H 1.627 2.739 -2.934
C -0.680 2.496 -1.541
C -0.827 2.477 0.985
C 2.476 -0.371 -1.867
C -1.429 -3.424 1.356
H -2.155 -2.838 3.289
H 3.447 1.073 -3.108
C -0.527 -3.157 0.331
C -0.544 -1.582 2.627
C 0.364 -2.104 0.469
H -0.551 -0.964 3.513
H 3.263 -1.108 -1.927
H 0.117 1.931 0.953
H -0.678 3.367 1.594
O 1.280 -1.899 -0.543
H -1.030 2.942 -2.465
C 0.407 1.505 -1.669

Rotational constants (GHz): 0.637, 0.387, 0.264

CN(C)[C@@H](Cc1ccco1)N=O, C8H12N2O2

24
CN(C)[C@@H](Cc1ccco1)N=O C8H12N2O2
C 0.330 0.980 2.315
N -0.501 0.112 -1.223
H -1.125 -1.123 1.249
C 1.521 1.754 2.506
C -0.365 0.113 -2.671
N -0.972 -2.264 -1.080
C 2.478 1.153 1.763
O -0.369 -3.297 -1.247
H 0.638 -0.215 -2.940
H -1.980 1.561 -1.263
H 0.927 -1.362 -1.003
H 1.643 2.633 3.112
C -0.100 -1.155 0.881
C -0.079 -1.130 -0.649
H -0.641 1.151 2.747
H -0.504 1.128 -3.040
C -1.814 0.585 -0.811
O 1.975 0.061 1.125
H 3.517 1.360 1.588
C 0.661 -0.029 1.471
H -1.091 -0.538 -3.174
H -1.845 0.714 0.268
H -2.629 -0.081 -1.116
H 0.327 -2.110 1.193

Rotational constants (GHz): 1.613, 0.595, 0.533

O=C(F)C1CC1, C4H5FO

11
O=C(F)C1CC1 C4H5FO
H -1.117 -0.256 -1.330
F 2.619 -0.001 -0.394
H -1.152 0.220 1.732
H 0.842 -1.064 0.922
H -1.419 -1.537 -0.056
H -0.857 1.473 0.429
C 0.408 -0.330 0.264
C -0.965 -0.595 -0.318
C -0.808 0.440 0.734
O 1.104 1.250 -1.388
C 1.346 0.402 -0.596

Rotational constants (GHz): 7.610, 2.700, 2.356

CC(=O)C/N=C\C(N)=O, C5H8N2O2

17
CC(=O)C/N=C\C(N)=O C5H8N2O2
O 2.688 1.368 -1.912
H -0.242 1.389 0.005
H 1.337 -0.811 -2.429
O 0.032 -0.486 1.740
C 2.018 0.762 -1.094
H 2.899 1.470 0.577
N 2.173 0.863 0.241
H -1.828 0.802 -0.557
C -2.171 -1.189 1.160
H -2.077 -1.878 1.992
H 1.595 0.351 0.894
C -0.915 -0.397 0.984
N -0.262 -0.314 -1.309
H -2.377 -1.728 0.234
C -0.829 0.504 -0.244
C 0.968 -0.199 -1.610
H -3.007 -0.508 1.328

Rotational constants (GHz): 3.700, 0.981, 0.835

C[Si](C)(C)/C=C/C(=O)CCc1ccccc1, C14H20OSi

36
C[Si](C)(C)/C=C/C(=O)CCc1ccccc1 C14H20OSi
C 1.465 1.833 4.282
H 4.385 1.862 2.727
H -1.174 0.159 -0.657
H 0.811 4.061 1.982
C -2.681 -1.105 -3.192
C -2.488 -1.156 -4.569
H -1.968 -2.779 -0.387
H 2.033 3.690 0.766
H 2.521 4.301 2.345
H -0.054 -1.162 -0.454
C -1.072 -0.839 -0.222
C 0.736 0.837 1.498
C 3.650 1.243 2.211
H 3.908 1.235 1.151
C -1.218 -0.728 1.281
H -1.364 -2.035 -6.175
Si 1.923 1.902 2.476
H 1.529 0.816 4.671
C 1.810 3.651 1.833
H 0.450 2.195 4.451
H 2.142 2.456 4.867
H -3.101 -0.550 -5.222
H 3.745 0.224 2.587
H -3.446 -0.458 -2.780
H 0.868 0.773 0.419
O -2.091 -1.327 1.879
H -3.092 -1.459 -0.597
C -2.085 -1.795 -0.841
H -0.332 -3.334 -2.227
C -0.935 -2.718 -2.883
H -0.466 0.147 3.104
C -1.908 -1.883 -2.332
C -0.272 0.134 2.036
C -0.736 -2.772 -4.257
H 0.019 -3.428 -4.667
C -1.513 -1.990 -5.106

Rotational constants (GHz): 0.852, 0.161, 0.149